A molecule relaxed and distorted: computed positions (Å); atoms in the order of the SMILES, hydrogens last

**N#C/C=C/C=C/C=C/C=O**

Relaxed:
atom  x (Å)  y (Å)  z (Å)
N1    -3.76  -1.59  3.89
C2    -3.29  -1.08  2.97
C3    -2.72  -0.44  1.83
C4    -1.43  -0.61  1.49
C5    -0.83  0.02   0.34
C6    0.46   -0.15  0.00
C7    1.08   0.47   -1.14
C8    2.37   0.31   -1.48
C9    2.92   0.98   -2.66
O10   4.07   0.87   -3.02
H11   -3.38  0.19   1.24
H12   -0.80  -1.25  2.09
H13   -1.46  0.66   -0.27
H14   1.09   -0.79  0.62
H15   0.45   1.11   -1.76
H16   3.04   -0.31  -0.91
H17   2.21   1.61   -3.22

1.37 eV higher:
atom  x (Å)  y (Å)  z (Å)
N1    -3.76  -1.59  3.89
C2    -3.29  -1.08  2.97
C3    -2.72  -0.44  1.83
C4    -1.43  -0.61  1.49
C5    -0.83  0.02   0.34
C6    0.46   -0.15  0.00
C7    1.08   0.47   -1.14
C8    2.23   0.44   -1.60
C9    2.92   0.98   -2.66
O10   4.07   0.87   -3.02
H11   -3.38  0.19   1.24
H12   -0.80  -1.25  2.09
H13   -1.46  0.66   -0.27
H14   1.09   -0.79  0.62
H15   0.45   1.11   -1.76
H16   3.04   -0.31  -0.91
H17   2.21   1.61   -3.22